Conformers of CO[C@@]1(C#N)c2n[nH]nc2O[C@@H]1O, calculated (isolated molecules, atoms numbered as in the SMILES, hydrogens last, from a machine-learned potential, ±0.1 kcal/mol)

{"conformer": "1", "shape": "C1-O2-C3-C4 -64°; O11-C12-O13-H19 -69°", "energy_above_the_lowest_kcal_per_mol": 0.00}
{"conformer": "2", "shape": "C1-O2-C3-C4 -64°; O11-C12-O13-H19 60°", "energy_above_the_lowest_kcal_per_mol": 0.43}
{"conformer": "3", "shape": "C1-O2-C3-C4 55°; O11-C12-O13-H19 -69°", "energy_above_the_lowest_kcal_per_mol": 1.46}
{"conformer": "4", "shape": "C1-O2-C3-C4 49°; O11-C12-O13-H19 57°", "energy_above_the_lowest_kcal_per_mol": 2.95}
{"conformer": "5", "shape": "C1-O2-C3-C4 -160°; O11-C12-O13-H19 -73°", "energy_above_the_lowest_kcal_per_mol": 2.96}